Electron affinities of radicals, computed (isolated molecules, 298.15 K, from a machine-learned potential, ±0.5 kcal/mol):

| radical | anion | electron affinity (kcal/mol) |
| --- | --- | --- |
| C=CCNS(=O)(=O)[CH]SC | C=CCNS(=O)(=O)[CH-]SC | 52.8 |
| CN(C)CN(C)C(=O)[CH]C(N)=O | CN(C)CN(C)C(=O)[CH-]C(N)=O | 59.5 |
| CN(C)CN(C)C(=O)CC([NH])=O | CN(C)CN(C)C(=O)CC([NH-])=O | 73.4 |
| C=CC[N]S(=O)(=O)CSC | C=CC[N-]S(=O)(=O)CSC | 73.7 |
| O=C(O)[N]B(O)O | O=C(O)[N-]B(O)O | 84.4 |
| [O]B(O)NC(=O)O | O=C(O)NB([O-])O | 88.7 |
| [O]C(=O)NB(O)O | O=C([O-])NB(O)O | 92.9 |